## Conformers of C#CCNC(=O)NCS, calculated (gas phase, atoms numbered as in the SMILES, hydrogens last, from a machine-learned potential, ±0.4 kJ/mol)

conformer: shape, ΔE (kJ/mol)
- 1: C2-C3-N4-C5 93°; C3-N4-C5-O6 14°; N4-C5-N7-C8 -168°; C5-N7-C8-S9 73°; N7-C8-S9-H17 -70°, 0.0
- 2: C2-C3-N4-C5 179°; C3-N4-C5-O6 10°; N4-C5-N7-C8 -169°; C5-N7-C8-S9 73°; N7-C8-S9-H17 -70°, 0.1
- 3: C2-C3-N4-C5 68°; C3-N4-C5-O6 179°; N4-C5-N7-C8 -174°; C5-N7-C8-S9 74°; N7-C8-S9-H17 -69°, 3.1
- 4: C2-C3-N4-C5 174°; C3-N4-C5-O6 -8°; N4-C5-N7-C8 17°; C5-N7-C8-S9 -79°; N7-C8-S9-H17 -54°, 9.4
- 5: C2-C3-N4-C5 177°; C3-N4-C5-O6 -10°; N4-C5-N7-C8 169°; C5-N7-C8-S9 175°; N7-C8-S9-H17 -67°, 10.5